**Geometry (calculated, gas phase, Å, at the energy minimum)**

CNC(=O)Cc1ccccc1, C9H11NO

Rotational constants (GHz): 2.285, 0.632, 0.602

22
CNC(=O)Cc1ccccc1
C -3.0054 -1.0011 -0.8347
N -1.5935 -0.7689 -0.6223
C -0.6856 -1.7146 -0.9481
O -0.9997 -2.7742 -1.4634
C 0.7774 -1.3941 -0.6582
C 1.0527 -0.0999 0.0511
C 1.3274 1.0647 -0.6664
C 1.5510 2.2700 -0.0093
C 1.4988 2.3272 1.3791
C 1.2242 1.1731 2.1053
C 1.0036 -0.0300 1.4444
H -3.4055 -1.7101 -0.1105
H -3.1602 -1.4118 -1.8289
H -3.5360 -0.0578 -0.7446
H -1.2842 0.0600 -0.1491
H 1.2855 -1.4212 -1.6224
H 1.1555 -2.2393 -0.0834
H 1.3701 1.0235 -1.7472
H 1.7695 3.1613 -0.5804
H 1.6742 3.2625 1.8910
H 1.1860 1.2082 3.1848
H 0.7942 -0.9272 2.0130

COC(=O)CC(=O)NCBr, C5H8BrNO3

Rotational constants (GHz): 1.658, 0.403, 0.357

18
COC(=O)CC(=O)NCBr
C -1.1618 2.7880 1.5105
O 0.0295 2.1762 0.9914
C -0.1839 1.1525 0.1671
O -1.2874 0.7502 -0.1227
C 1.1135 0.6070 -0.3701
C 1.2066 -0.9021 -0.5397
O 2.2665 -1.4730 -0.3936
N 0.0618 -1.5351 -0.9294
C 0.0264 -2.9428 -1.0164
Br -0.3961 -3.8081 0.7092
H -1.7639 3.1824 0.6968
H -0.8160 3.5849 2.1573
H -1.7424 2.0596 2.0686
H 1.2552 1.0524 -1.3581
H 1.9442 0.9199 0.2530
H -0.7997 -1.0122 -0.8463
H -0.7533 -3.2746 -1.6883
H 1.0007 -3.3253 -1.2893